Torsional energies (computed, gas phase, the rest relaxed at each angle, atoms numbered as in the SMILES, hydrogens last, from a machine-learned potential, ±0.4 kJ/mol)

**N#CC[C@@H]1CCN1**

C2-C3-C4-C5 angle (degrees)  relative energy (kJ/mol)
-165                         4.1
-150                         9.0
-135                         12.4
-120                         11.7
-105                         7.5
-90                          2.7
-75                          0.0
-60                          0.6
-45                          4.4
-30                          9.7
-15                          13.7
0                            13.5
15                           9.5
30                           4.8
45                           2.6
60                           4.7
75                           10.5
90                           17.1
105                          20.7
120                          18.5
135                          11.5
150                          4.4
165                          0.4
180                          0.6

**C[S@@](=O)c1ccon1**

C1-S2-C4-C5 angle (degrees)  relative energy (kJ/mol)
-165                         2.8
-150                         0.9
-135                         0.1
-120                         0.0
-105                         0.5
-90                          1.6
-75                          3.4
-60                          6.1
-45                          9.4
-30                          13.0
-15                          16.2
0                            18.8
15                           20.4
30                           20.5
45                           19.2
60                           17.7
75                           17.0
90                           16.9
105                          16.5
120                          15.2
135                          13.2
150                          10.8
165                          8.1
180                          5.3

**C=C=C[Si](C)(C)C**

C2-C3-Si4-C5 angle (degrees)  relative energy (kJ/mol)
-165                          2.6
-150                          1.5
-135                          0.4
-120                          0.0
-105                          0.5
-90                           1.5
-75                           2.6
-60                           3.1
-45                           2.7
-30                           1.5
-15                           0.4
0                             0.0
15                            0.4
30                            1.5
45                            2.7
60                            3.1
75                            2.6
90                            1.5
105                           0.5
120                           0.0
135                           0.4
150                           1.5
165                           2.6
180                           3.2